Electron affinities of radicals (computed, gas phase, 298.15 K, ±0.02 eV):

radical	anion	electron affinity (eV)
CN(CS)C(=O)[CH]N	CN(CS)C(=O)[CH-]N	1.203
[NH]CCOC=O	[NH-]CCOC=O	1.271
C=NC(=O)CC[NH]	C=NC(=O)CC[NH-]	1.357
C=C[CH]C(=O)OCCC	C=C[CH-]C(=O)OCCC	1.728
[CH2]C(=O)CPC	[CH2-]C(=O)CPC	1.971
[O]OCC[N+](=O)[O-]	O=[N+]([O-])CCO[O-]	1.977
CC(=O)OCC(=O)[CH]S	CC(=O)OCC(=O)[CH-]S	2.013
C=NC(=O)[CH]C(C)C	C=NC(=O)[CH-]C(C)C	2.046
CP[CH]C(C)=O	CP[CH-]C(C)=O	2.086
C=NC(=O)[CH]CN	C=NC(=O)[CH-]CN	2.214
CC(=O)O[CH]C(=O)CS	CC(=O)O[CH-]C(=O)CS	2.258
[CH2]C(=O)OCC(=O)CS	[CH2-]C(=O)OCC(=O)CS	2.387
CC(=O)OCC(=O)C[S]	CC(=O)OCC(=O)C[S-]	2.685
CN(C[S])C(=O)CN	CN(C[S-])C(=O)CN	2.709